Isomers (computed, gas phase, 298.15 K):

C15H23FNO3PS2 (±0.014 eV):

| isomer | enthalpy above the lowest of these (eV) |
| --- | --- |
| COC[P@@](CS)[C@H]1CCS[C@H]1Oc1nc(F)c(C)cc1CCO | 0.000 |
| COC[P@@](CS)[C@@H]1CCS[C@H]1Oc1nc(F)c(C)cc1CCO | 0.103 |
| COC[P@@](CS)[C@H]1CCS[C@@H]1Oc1nc(F)c(C)cc1CCO | 0.144 |

C8H10O2S (±0.009 eV):

| isomer | enthalpy above the lowest of these (eV) |
| --- | --- |
| C#C/C(=C/S(C)(=O)=O)C1CC1 | 0.000 |
| C#C/C(=C\S(C)(=O)=O)C1CC1 | 0.103 |

C17H25FN2 (±0.013 eV):

| isomer | enthalpy above the lowest of these (eV) |
| --- | --- |
| F[C@]1(C#C[C@@H]2CC[C@@H]3CC[C@@H]3C2)N[C@H]2CCCC[C@H]2N1 | 0.000 |
| FC1(C#C[C@@H]2CC[C@@H]3CC[C@@H]3C2)N[C@@H]2CCCC[C@H]2N1 | 0.145 |
| FC1(C#C[C@@H]2CC[C@H]3CC[C@@H]3C2)N[C@@H]2CCCC[C@H]2N1 | 0.158 |
| F[C@@]1(C#C[C@@H]2CC[C@@H]3CC[C@H]3C2)N[C@H]2CCCC[C@H]2N1 | 0.183 |

C13H13NO3S (±0.03 eV):

| isomer | enthalpy above the lowest of these (eV) |
| --- | --- |
| CC(=O)Nc1ccc2cccc(S(C)(=O)=O)c2c1 | 0.000 |
| CC(=O)Nc1cccc2ccc(S(C)(=O)=O)cc12 | 0.005 |
| CC(=O)Nc1ccc(S(C)(=O)=O)c2ccccc12 | 0.095 |
| CCc1cc(C=O)cc2cccc(S(N)(=O)=O)c12 | 0.884 |
| CS(=O)(=O)c1ccccc1[C@@H](O)c1ccccn1 | 0.892 |
| NS(=O)(=O)[C@@H](Oc1ccccc1)c1ccccc1 | 0.991 |
| CS(=O)(=O)c1ccccc1[C@@H](O)c1cccnc1 | 1.064 |
| O=S(=O)(c1cc2ccccc2cn1)[C@@H]1CCOC1 | 1.217 |

C7H9ClF2 (±0.009 eV):

| isomer | enthalpy above the lowest of these (eV) |
| --- | --- |
| FC(F)[C@@H]1CCC=C[C@@H]1Cl | 0.000 |
| FC(F)[C@@H]1CCC=C[C@H]1Cl | 0.003 |

C3H6FNO2 (±0.014 eV):

| isomer | enthalpy above the lowest of these (eV) |
| --- | --- |
| NC(=O)COCF | 0.000 |
| CO[C@@H](CF)N=O | 3.202 |

C9H10FNO3S (±0.011 eV):

| isomer | enthalpy above the lowest of these (eV) |
| --- | --- |
| C[S@@](=O)C[C@@H](F)c1ccc([N+](=O)[O-])cc1 | 0.000 |
| C[S@@](=O)C[C@H](F)c1ccc([N+](=O)[O-])cc1 | 0.010 |

C11H14ClNO (±0.03 eV):

| isomer | enthalpy above the lowest of these (eV) |
| --- | --- |
| NC(=O)[C@@H](CCCl)Cc1ccccc1 | 0.000 |
| CC(=O)NC[C@@H](Cl)c1ccc(C)cc1 | 0.099 |
| CC(=O)N[C@@H](Cl)CCc1ccccc1 | 0.116 |
| CC(=O)C[C@@H](CN)c1ccc(Cl)cc1 | 0.816 |
| NC[C@@H](Cc1ccc(Cl)cc1)[C@@H]1CO1 | 2.090 |